## Bonds broken and formed, computed (gas phase, 298.15 K, bond dissociation enthalpies in kcal/mol, ±0.5 kcal/mol)

N#CC(N)(CS)C(=O)O + chlorine (ClCl) → N#CC(N)(Cl)C(=O)O + SCCl
Broken: C-C in N#CC(N)(CS)C(=O)O 58.4, Cl-Cl in chlorine (ClCl) 57.8
Formed: C-Cl in N#CC(N)(Cl)C(=O)O 52.9, C-Cl in SCCl 76.0
ΔH = 116.2 - 128.9 = -12.7 kcal/mol